Computed bond lengths and angles (isolated molecules, atoms numbered as in the SMILES, hydrogens last):

C1CO[C@@H]2CCOC[C@@H]2C1:

bond,length (Å)
C1-C2,1.517
C2-O3,1.417
O3-C4,1.422
C4-C5,1.517
C5-C6,1.519
C6-O7,1.418
O7-C8,1.416
C8-C9,1.524
C9-C10,1.529
C10-C1,1.527
C9-C4,1.530

angle,value (degrees)
C2-C1-C10,109.8
C1-C2-O3,111.3
C2-O3-C4,111.6
O3-C4-C5,107.3
O3-C4-C9,111.0
C5-C4-C9,110.9
C4-C5-C6,110.9
C5-C6-O7,111.0
C6-O7-C8,110.7
O7-C8-C9,111.7
C8-C9-C10,112.3
C8-C9-C4,109.8
C10-C9-C4,110.3
C9-C10-C1,111.7

C1CO[C@@H]2CCOCS[C@@H]2C1:

bond,length (Å)
C1-C2,1.516
C2-O3,1.416
O3-C4,1.417
C4-C5,1.523
C5-C6,1.526
C6-O7,1.421
O7-C8,1.396
C8-S9,1.812
S9-C10,1.816
C10-C11,1.529
C11-C1,1.522
C10-C4,1.531

angle,value (degrees)
C2-C1-C11,108.9
C1-C2-O3,110.9
C2-O3-C4,113.3
O3-C4-C5,104.9
O3-C4-C10,112.2
C5-C4-C10,115.2
C4-C5-C6,117.4
C5-C6-O7,113.6
C6-O7-C8,115.1
O7-C8-S9,116.6
C8-S9-C10,97.6
S9-C10-C11,111.3
S9-C10-C4,112.8
C11-C10-C4,110.4